Calculated forces (eV/Å, ±0.009) and positions (Å), distorted molecules. Atoms in the order of the SMILES, hydrogens last

CP(C)C[C@@H](O)[SiH3]

Energy above the relaxed shape: 3.808 eV

{"atoms": ["C", "P", "C", "C", "C", "O", "Si", "H", "H", "H", "H", "H", "H", "H", "H", "H", "H", "H", "H", "H"],
 "forces": [[9.494, -3.002, -0.142], [-4.59, -5.084, -1.85], [-0.691, 5.691, 0.355], [3.925, 2.534, 0.772], [2.709, 1.563, -2.052], [-1.508, 0.302, 3.909], [-3.993, 1.364, 0.555], [-3.113, 0.872, 1.362], [-0.433, 4.47, -0.368], [-1.419, 0.143, -0.923], [1.765, -1.661, 4.706], [1.875, 0.304, -3.041], [-3.373, -2.517, -0.952], [0.084, -1.824, -0.856], [-2.033, 1.08, 0.881], [-1.0, -3.275, 0.747], [-0.892, 0.173, -2.6], [1.431, 0.316, 0.307], [0.616, -1.114, -0.248], [1.149, -0.337, -0.565]],
 "positions": [[1.893, 1.0, 1.465], [0.466, 0.197, 1.511], [1.059, -1.683, 1.169], [-0.169, 0.395, -0.322], [-1.552, -0.117, -0.553], [-2.363, 0.586, 0.26], [-1.932, 0.241, -2.359], [2.878, 0.634, 0.692], [1.934, 1.988, 1.449], [2.536, 0.78, 2.407], [1.54, -1.953, 1.979], [1.829, -1.735, 0.517], [0.283, -2.264, 0.978], [-0.164, 1.565, -0.313], [0.734, -0.065, -0.946], [-1.335, -1.107, -0.406], [-2.003, 0.526, 1.231], [-3.447, -0.185, -2.627], [-2.062, 1.783, -2.419], [-1.276, -0.473, -3.395]]}

C#C[C@@H]1C[C@H]1CC

Energy above the relaxed shape: 11.323 eV

{"atoms": ["C", "C", "C", "C", "C", "C", "C", "H", "H", "H", "H", "H", "H", "H", "H", "H", "H"],
 "forces": [[12.354, 39.222, 4.057], [0.525, -1.517, -1.037], [-5.956, -4.812, 3.822], [17.481, 4.746, -16.4], [-8.323, 1.745, 0.221], [4.962, -5.494, 0.008], [8.498, 9.64, 7.473], [-10.962, -34.597, -4.561], [3.738, 0.074, -0.096], [-15.867, -6.197, 12.32], [2.041, 2.081, 1.683], [3.761, 0.537, -0.754], [-1.405, 1.806, 0.352], [-2.292, 0.656, -1.502], [3.9, -4.812, 0.805], [-11.211, -2.682, -5.624], [-1.243, -0.399, -0.765]],
 "positions": [[-0.476, -3.296, 1.052], [-0.096, -2.101, 0.924], [0.532, -0.64, 0.675], [-0.254, 0.324, 1.829], [-0.315, 0.408, 0.278], [0.077, 1.596, -0.623], [0.257, 0.995, -2.154], [-0.694, -3.991, 0.949], [1.505, -0.582, 0.459], [-0.866, 0.117, 2.328], [0.508, 0.901, 2.145], [-1.581, 0.087, 0.195], [-0.454, 2.471, -0.594], [1.2, 1.712, -0.163], [0.795, 0.194, -2.201], [-0.486, 0.688, -2.523], [0.92, 1.771, -2.59]]}

C=C(O)/C=C\CC(=O)O

Energy above the relaxed shape: 0.240 eV

{"atoms": ["C", "C", "O", "C", "C", "C", "C", "O", "O", "H", "H", "H", "H", "H", "H", "H", "H"],
 "forces": [[-0.034, -0.007, 0.006], [0.019, -0.008, 0.005], [-0.026, 0.02, -0.007], [0.018, -0.013, 0.046], [-0.014, 0.006, -0.069], [-0.156, -0.386, 0.132], [0.105, -1.579, -0.027], [0.082, 0.45, -0.085], [-1.532, 4.16, 1.14], [0.018, 0.01, -0.003], [0.006, -0.003, -0.003], [0.003, -0.022, 0.005], [0.002, -0.004, 0.009], [-0.005, -0.002, 0.007], [-0.022, -0.004, 0.035], [0.014, -0.042, 0.0], [1.524, -2.578, -1.189]],
 "positions": [[-1.124, -2.286, 1.699], [-0.755, -1.238, 0.949], [-1.701, -0.53, 0.272], [0.66, -0.884, 0.806], [1.255, -0.15, -0.144], [0.599, 0.49, -1.343], [0.088, 1.863, -0.996], [-0.833, 2.073, -0.241], [0.803, 2.769, -1.623], [-2.165, -2.552, 1.797], [-0.377, -2.888, 2.191], [-1.444, 0.405, 0.213], [1.296, -1.304, 1.573], [2.323, 0.002, -0.063], [1.31, 0.568, -2.161], [-0.258, -0.098, -1.667], [0.367, 3.68, -1.29]]}

COC(=O)C[C@@H](CC=O)OC

Energy above the relaxed shape: 1.344 eV

{"atoms": ["C", "O", "C", "O", "C", "C", "C", "C", "O", "O", "C", "H", "H", "H", "H", "H", "H", "H", "H", "H", "H", "H", "H"],
 "forces": [[-0.014, -0.029, -0.017], [0.009, 0.002, 0.034], [-0.013, -0.001, -0.093], [-0.011, 0.014, 0.02], [0.078, -0.147, -0.044], [-0.222, -0.14, -1.062], [0.26, -1.59, -2.644], [-6.802, 10.122, 0.733], [5.833, -6.605, 3.836], [0.026, 0.091, 0.058], [0.006, -0.062, -0.011], [0.005, 0.002, 0.006], [0.005, 0.009, 0.008], [0.0, 0.002, -0.007], [0.001, -0.003, 0.005], [-0.011, 0.008, 0.006], [0.011, -0.005, -0.014], [0.153, -0.03, 0.446], [0.065, -0.039, 0.276], [0.611, -1.602, -1.557], [-0.005, 0.008, 0.0], [0.006, -0.013, 0.017], [0.003, 0.007, 0.004]],
 "positions": [[0.012, -1.837, -3.451], [-0.404, -0.694, -2.696], [0.296, -0.49, -1.57], [1.196, -1.206, -1.209], [-0.16, 0.754, -0.856], [0.064, 0.66, 0.644], [-0.305, 1.971, 1.315], [0.163, 1.876, 2.656], [0.806, 1.263, 3.325], [-0.778, -0.359, 1.158], [-0.088, -1.432, 1.785], [1.04, -1.718, -3.782], [-0.661, -1.887, -4.3], [-0.066, -2.736, -2.845], [0.402, 1.592, -1.278], [-1.214, 0.923, -1.067], [1.109, 0.418, 0.846], [-1.382, 2.135, 1.235], [0.174, 2.822, 0.817], [-0.333, 2.912, 3.318], [0.575, -1.933, 1.08], [0.487, -1.076, 2.639], [-0.851, -2.127, 2.124]]}

C/C=C\CO[N+](=O)[O-]

Energy above the relaxed shape: 3.194 eV

{"atoms": ["C", "C", "C", "C", "O", "N", "O", "O", "H", "H", "H", "H", "H", "H", "H"],
 "forces": [[3.803, 0.974, 3.032], [4.517, -2.665, -0.565], [-7.104, 2.055, -0.722], [1.862, -9.89, -1.438], [7.28, 6.873, 6.428], [-4.25, -3.885, 0.55], [3.306, 3.817, 2.732], [-0.461, -1.285, -6.527], [-0.928, -0.973, -0.982], [-3.343, 1.563, -0.402], [-0.344, -0.524, -0.559], [-2.672, 1.452, -0.049], [-0.574, 0.879, -0.034], [-0.739, 1.817, -1.93], [-0.352, -0.209, 0.468]],
 "positions": [[-1.055, -0.678, -1.622], [-1.471, 0.12, -0.316], [-0.716, 0.191, 0.803], [0.448, -0.374, 1.165], [1.357, 0.443, 1.462], [2.069, 1.193, 0.42], [2.753, 2.069, 0.621], [1.687, 0.73, -0.557], [-1.801, -1.403, -1.731], [0.071, -1.237, -1.475], [-0.919, 0.097, -2.371], [-2.362, 0.595, -0.368], [-1.159, 0.642, 1.675], [0.482, -1.156, 2.097], [0.828, -1.01, 0.326]]}

CC#C[C@@H](N)COC(F)(F)F

Energy above the relaxed shape: 3.382 eV

{"atoms": ["C", "C", "C", "C", "N", "C", "O", "C", "F", "F", "F", "H", "H", "H", "H", "H", "H", "H", "H"],
 "forces": [[3.827, 5.216, -5.855], [-4.283, -0.998, -0.148], [5.413, -0.622, 1.481], [0.37, -2.474, -7.708], [4.055, 5.324, 5.551], [-2.051, 4.037, -4.379], [3.301, -2.075, 2.189], [2.132, 2.573, 2.339], [-1.064, -1.879, -0.926], [-1.145, 0.351, 0.048], [0.512, 0.13, -2.097], [-1.92, -3.332, 1.75], [-0.857, -1.21, -0.179], [-0.398, 0.33, 3.602], [-2.254, -0.875, 2.025], [-2.118, -1.592, -0.368], [-1.203, -0.426, -0.485], [-0.507, -1.275, -1.332], [-1.809, -1.202, 4.495]],
 "positions": [[-3.701, 0.787, -1.117], [-2.226, 0.864, -0.936], [-1.102, 0.814, -0.598], [0.353, 0.694, -0.163], [0.671, 1.559, 0.773], [0.786, -0.759, 0.286], [2.111, -0.645, 0.419], [2.599, -1.816, 0.971], [2.507, -2.81, 0.182], [3.932, -1.66, 1.192], [2.035, -2.083, 2.214], [-4.153, -0.071, -0.92], [-4.02, 1.793, -0.767], [-3.741, 0.79, -2.429], [1.115, 0.917, -1.204], [1.731, 1.732, 0.937], [0.489, 2.548, 0.633], [0.521, -1.435, -0.459], [0.176, -0.82, 1.058]]}

CN(C)C(=O)CC(=O)C(F)(F)F

Energy above the relaxed shape: 0.186 eV

{"atoms": ["C", "N", "C", "C", "O", "C", "C", "O", "C", "F", "F", "F", "H", "H", "H", "H", "H", "H", "H", "H"],
 "forces": [[0.134, -1.361, 0.129], [0.572, 0.039, 0.894], [-1.028, -1.133, 0.102], [-1.798, 1.315, 0.464], [0.749, -0.79, -0.474], [-0.183, -0.165, -1.373], [0.972, 0.673, 0.482], [0.052, -0.085, -0.292], [-1.675, -0.069, -0.289], [0.156, 0.305, -0.18], [0.295, -0.016, -0.082], [0.42, -0.58, 0.813], [-0.208, 0.251, -0.184], [0.235, 0.227, 0.105], [0.075, 0.454, -0.628], [1.255, 0.415, 0.324], [-0.123, 0.178, 0.056], [0.023, 0.579, -0.31], [0.109, -0.274, 0.313], [-0.034, 0.039, 0.128]],
 "positions": [[1.309, 0.806, 2.174], [1.128, 0.15, 0.867], [1.965, -0.991, 0.592], [0.122, 0.536, 0.092], [-0.653, 1.459, 0.407], [-0.117, -0.19, -1.194], [-1.38, 0.339, -1.865], [-1.388, 1.089, -2.799], [-2.698, -0.084, -1.264], [-3.542, 0.926, -1.125], [-3.298, -0.975, -2.081], [-2.585, -0.657, -0.091], [0.635, 1.633, 2.283], [2.34, 1.12, 2.242], [1.122, 0.073, 2.996], [2.966, -0.778, 0.838], [1.945, -1.288, -0.454], [1.672, -1.882, 1.196], [-0.238, -1.26, -1.082], [0.696, -0.029, -1.907]]}

C=C[C@@H](O/C=C/C(C)=O)SC

Energy above the relaxed shape: 8.430 eV

{"atoms": ["C", "C", "C", "O", "C", "C", "C", "C", "O", "S", "C", "H", "H", "H", "H", "H", "H", "H", "H", "H", "H", "H", "H"],
 "forces": [[-2.517, 11.798, 6.547], [0.682, -8.786, 5.281], [1.787, -5.118, -4.042], [-1.982, 0.472, 0.94], [5.105, -4.488, 7.187], [-2.882, 2.006, -2.295], [-1.325, -10.238, -2.291], [5.764, 6.528, -0.008], [-1.547, 7.951, -2.93], [1.803, 1.081, -2.409], [-0.378, -9.964, 3.497], [-0.644, -6.871, -9.939], [1.207, -0.893, -1.038], [0.108, 3.772, 1.239], [-0.563, 0.611, 1.308], [-0.956, 7.762, -2.501], [0.524, 0.857, 0.124], [0.142, -1.106, 0.278], [2.005, -0.822, -0.189], [-5.701, -4.514, 4.175], [1.106, 2.439, -2.024], [-1.965, 5.819, -1.011], [0.227, 1.705, 0.1]],
 "positions": [[0.004, -1.372, -3.284], [0.245, -1.623, -2.08], [0.093, -0.882, -0.658], [-0.078, 0.342, -1.198], [0.08, 1.22, -0.252], [0.862, 1.005, 0.977], [1.114, 2.353, 1.933], [1.467, 1.966, 3.219], [0.828, 3.381, 1.585], [-1.135, -1.692, 0.595], [-2.524, -1.545, -0.58], [-0.11, -1.825, -4.038], [-0.561, -0.361, -3.27], [0.427, -2.988, -2.111], [1.157, -1.073, -0.42], [0.022, 2.09, -0.587], [0.854, -0.02, 1.382], [1.62, 2.974, 3.698], [2.371, 1.457, 3.228], [0.925, 1.451, 3.776], [-3.269, -2.242, 0.168], [-2.687, -0.602, -0.531], [-2.446, -2.286, -1.412]]}